Calculated electron affinities of radicals (isolated molecules, 298.15 K, from a machine-learned potential, ±0.5 kcal/mol)

radical: anion, electron affinity (kcal/mol)
O=C[CH]CCc1ccc(C(F)(F)F)cc1: O=C[CH-]CCc1ccc(C(F)(F)F)cc1, 50.8
[C]#CCCOC(=O)CCC(C)=O: [C-]#CCCOC(=O)CCC(C)=O, 78.2
C#CCCOC(=O)[CH]CC(C)=O: C#CCCOC(=O)[CH-]CC(C)=O, 52.7
C#CCCOC(=O)C[CH]C(C)=O: C#CCCOC(=O)C[CH-]C(C)=O, 49.5
C#CCCOC(=O)CCC([CH2])=O: C#CCCOC(=O)CCC([CH2-])=O, 51.0
[CH2]S(=O)(=O)C(=O)CCC(=O)O: [CH2-]S(=O)(=O)C(=O)CCC(=O)O, 69.1
CS(=O)(=O)C(=O)[CH]CC(=O)O: CS(=O)(=O)C(=O)[CH-]CC(=O)O, 84.5
CS(=O)(=O)C(=O)C[CH]C(=O)O: CS(=O)(=O)C(=O)C[CH-]C(=O)O, 58.8
[C]#CC[Si](C)(C)C1CCCCC1: [C-]#CC[Si](C)(C)C1CCCCC1, 66.8
[CH2]C(=O)NN1CCN(C(=O)O)CC1: [CH2-]C(=O)NN1CCN(C(=O)O)CC1, 44.2
CC(=O)[N]N1CCN(C(=O)O)CC1: CC(=O)[N-]N1CCN(C(=O)O)CC1, 50.8
CC(=O)NN1CCN(C([O])=O)CC1: CC(=O)NN1CCN(C(=O)[O-])CC1, 86.1
N#Cc1ccc(C=CC[O])cc1: N#Cc1ccc(C=CC[O-])cc1, 58.2
O=C[CH]OC(=O)c1cccc([N+](=O)[O-])c1: O=C[CH-]OC(=O)c1cccc([N+](=O)[O-])c1, 56.2
N#COCC1=CN=C[N]1: N#COCc1cnc[n-]1, 78.9
[CH2]S(=O)(=O)C(C)(C)C: [CH2-]S(=O)(=O)C(C)(C)C, 52.1
CCc1cc([O])on1: CCc1cc([O-])on1, 60.6
O=C1[CH]C(C(F)(F)F)CCN1: O=C1[CH-]C(C(F)(F)F)CCN1, 44.1
O=C1CC(C(F)(F)F)CC[N]1: O=C1CC(C(F)(F)F)CC[N-]1, 64.8